**Conformers (computed, isolated molecules, atoms numbered as in the SMILES, hydrogens last, ±0.1 kcal/mol)**

CN[C@@]1(Br)CNC[C@@]2(S(N)(=O)=O)CCCN[C@H]2C1

{"conformer": "1", "shape": "C1-N2-C3-Br4 -64°; C7-C8-S9-N10 178°; C8-S9-N10-H28 53°; C7 on C8 equatorial; S9 on C8 axial; C18 on C17 axial; hydrogen bond N10-H···N16 2.12 Å", "relative_energy_kcal_per_mol": 0.00}
{"conformer": "2", "shape": "C1-N2-C3-Br4 -58°; C7-C8-S9-N10 -66°; C8-S9-N10-H28 75°; C7 on C8 equatorial; S9 on C8 axial; C18 on C17 axial; hydrogen bond N10-H···N6 2.29 Å", "relative_energy_kcal_per_mol": 1.59}
{"conformer": "3", "shape": "C1-N2-C3-Br4 -64°; C7-C8-S9-N10 -58°; C8-S9-N10-H28 124°; C7 on C8 equatorial; S9 on C8 axial; C18 on C17 axial", "relative_energy_kcal_per_mol": 2.95}
{"conformer": "4", "shape": "C1-N2-C3-Br4 62°; C7-C8-S9-N10 56°; C8-S9-N10-H28 -109°; C7 on C8 equatorial; S9 on C8 axial; C18 on C17 axial; hydrogen bond N6-H···O11 2.28 Å", "relative_energy_kcal_per_mol": 3.07}
{"conformer": "5", "shape": "C1-N2-C3-Br4 63°; C7-C8-S9-N10 -58°; C8-S9-N10-H28 -114°; C7 on C8 equatorial; S9 on C8 axial; C18 on C17 axial", "relative_energy_kcal_per_mol": 3.17}

CN[C@@]1(Br)CNC[C@]2(S(N)(=O)=O)CCCN[C@@H]2C1

{"conformer": "1", "shape": "C1-N2-C3-Br4 -65°; C7-C8-S9-N10 -164°; C8-S9-N10-H28 163°; C7 on C8 equatorial; S9 on C8 axial; C18 on C17 axial", "relative_energy_kcal_per_mol": 0.00}
{"conformer": "2", "shape": "C1-N2-C3-Br4 -65°; C7-C8-S9-N10 -42°; C8-S9-N10-H28 -130°; C7 on C8 equatorial; S9 on C8 axial; C18 on C17 axial", "relative_energy_kcal_per_mol": 2.82}
{"conformer": "3", "shape": "C1-N2-C3-Br4 -64°; C7-C8-S9-N10 -170°; C8-S9-N10-H28 177°; C7 on C8 equatorial; S9 on C8 axial; C18 on C17 axial; hydrogen bond N10-H···N16 2.29 Å", "relative_energy_kcal_per_mol": 3.27}
{"conformer": "4", "shape": "C1-N2-C3-Br4 56°; C7-C8-S9-N10 -170°; C8-S9-N10-H28 -58°; C7 on C8 equatorial; S9 on C8 axial; C18 on C17 axial; hydrogen bond N10-H···N16 2.27 Å", "relative_energy_kcal_per_mol": 3.81}
{"conformer": "5", "shape": "C1-N2-C3-Br4 -65°; C7-C8-S9-N10 -175°; C8-S9-N10-H28 -36°", "relative_energy_kcal_per_mol": 5.25}

CN[C@@]1(Br)CNC[C@]2(S(N)(=O)=O)CCCN[C@H]2C1

{"conformer": "1", "shape": "C1-N2-C3-Br4 66°; C7-C8-S9-N10 157°; C8-S9-N10-H28 -118°; C7 on C8 equatorial; S9 on C8 axial; C18 on C17 equatorial; hydrogen bond N6-H···O11 2.28 Å; hydrogen bond N10-H···N16 1.92 Å", "relative_energy_kcal_per_mol": 0.00}
{"conformer": "2", "shape": "C1-N2-C3-Br4 -57°; C7-C8-S9-N10 39°; C8-S9-N10-H28 -114°; C7 on C8 equatorial; S9 on C8 axial; C18 on C17 equatorial; hydrogen bond N16-H···O12 2.17 Å", "relative_energy_kcal_per_mol": 2.20}
{"conformer": "3", "shape": "C1-N2-C3-Br4 67°; C7-C8-S9-N10 -66°; C8-S9-N10-H28 122°; C7 on C8 equatorial; S9 on C8 axial; C18 on C17 equatorial; hydrogen bond N6-H···O11 2.24 Å", "relative_energy_kcal_per_mol": 2.75}
{"conformer": "4", "shape": "C1-N2-C3-Br4 -56°; C7-C8-S9-N10 -66°; C8-S9-N10-H28 122°; C7 on C8 equatorial; S9 on C8 axial; C18 on C17 equatorial; hydrogen bond N6-H···O12 2.24 Å", "relative_energy_kcal_per_mol": 3.84}
{"conformer": "5", "shape": "C1-N2-C3-Br4 65°; C7-C8-S9-N10 -50°; C8-S9-N10-H28 -121°; C7 on C8 equatorial; S9 on C8 axial; C18 on C17 equatorial", "relative_energy_kcal_per_mol": 6.51}

CN[C@@]1(C#N)C[C@@H]2CCC[C@@H]2C[C@@H]1COc1cc[nH]c1

{"conformer": "1", "shape": "C1-N2-C3-C4 -53°; C12-C13-C14-O15 169°; C13-C14-O15-C16 -179°; C14-O15-C16-C17 -8°; N2 on C3 equatorial; C4 on C3 axial; C8 on C7 axial; C10 on C11 equatorial; C14 on C13 equatorial", "relative_energy_kcal_per_mol": 0.00}
{"conformer": "2", "shape": "C1-N2-C3-C4 -47°; C12-C13-C14-O15 178°; C13-C14-O15-C16 177°; C14-O15-C16-C17 1°", "relative_energy_kcal_per_mol": 0.78}
{"conformer": "3", "shape": "C1-N2-C3-C4 -48°; C12-C13-C14-O15 178°; C13-C14-O15-C16 177°; C14-O15-C16-C17 2°", "relative_energy_kcal_per_mol": 1.32}
{"conformer": "4", "shape": "C1-N2-C3-C4 -58°; C12-C13-C14-O15 -64°; C13-C14-O15-C16 -178°; C14-O15-C16-C17 179°", "relative_energy_kcal_per_mol": 1.78}